## Bond lengths and angles of O=C(C[N+](=O)[O-])SCc1ccccc1 (calculated, gas phase, atoms numbered as in the SMILES, hydrogens last)

bond,length (Å)
O1=C2,1.202
C2-C3,1.524
C3-N4,1.486
N4=O5,1.218
N4-O6,1.220
C2-S7,1.761
S7-C8,1.819
C8-C9,1.500
C9:C10,1.393
C10:C11,1.390
C11:C12,1.390
C12:C13,1.391
C13:C14,1.389
C14:C9,1.394

angle,value (degrees)
O1-C2-C3,123.1
O1-C2-S7,124.7
C3-C2-S7,112.2
C2-C3-N4,108.9
C3-N4-O5,117.2
C3-N4-O6,116.5
O5-N4-O6,126.2
C2-S7-C8,98.6
S7-C8-C9,108.5
C8-C9-C10,120.5
C8-C9-C14,120.2
C10-C9-C14,119.2
C9-C10-C11,120.4
C10-C11-C12,120.0